Calculated positions (bohr), a relaxed molecule. Atoms in the order of the SMILES, hydrogens last

Positions:
O1 1.053 5.410 -1.805
C2 0.976 3.441 -0.678
C3 -0.822 2.239 1.260
C4 0.816 -0.195 0.913
B5 -0.565 -2.493 -0.387
O6 -0.164 -2.912 -2.882
O7 -2.166 -4.061 0.892
N8 2.485 1.331 -0.715
H9 -2.765 2.129 0.602
H10 -0.749 3.095 3.125
H11 1.760 -0.756 2.664
H12 -1.117 -4.325 -3.505
H13 -2.360 -3.653 2.642
H14 3.617 0.745 -2.127

Bonds of each atom but hydrogen, with their lengths:
O1: C2 2.270
C2: O1 2.270, C3 2.904, N8 2.594
C3: C2 2.904, C4 2.954, H9 2.054, H10 2.053
C4: C3 2.954, B5 2.980, N8 2.787, H11 2.067
B5: C4 2.980, O6 2.562, O7 2.580
O6: B5 2.562, H12 1.815
O7: B5 2.580, H13 1.807
N8: C2 2.594, C4 2.787, H14 1.902

Double bond: O1=C2

SMILES: O=C1C[C@@H](B(O)O)N1